Calculated enthalpies of homolysis (gas phase, 298.15 K, ±0.5 kcal/mol)

**N=C(CB(O)O)c1ccccc1**

bond: radicals formed, enthalpy of homolysis (kcal/mol)
- C-C: N=[C]c1ccccc1 + [CH2]B(O)O, 89.4
- C-B: [CH2]C(=N)c1ccccc1 + O[B]O, 100.5
- B-O: N=C(C[B]O)c1ccccc1 + hydroxyl radical ([OH]), 154.5
- C-C: N=[C]CB(O)O + phenyl radical ([c]1ccccc1), 102.7
- N-H: [N]=C(CB(O)O)c1ccccc1 + hydrogen atom ([H]), 94.5
- C-H: N=C([CH]B(O)O)c1ccccc1 + hydrogen atom ([H]), 88.6
- O-H: N=C(CB([O])O)c1ccccc1 + hydrogen atom ([H]), 120.5
- C-H: N=C(CB(O)O)c1[c]cccc1 + hydrogen atom ([H]), 112.4
- C-H: N=C(CB(O)O)c1c[c]ccc1 + hydrogen atom ([H]), 112.9
- C-H: N=C(CB(O)O)c1cc[c]cc1 + hydrogen atom ([H]), 113.1

**N=C(CBr)C(F)F**

- C-C: N=[C]C(F)F + [CH2]Br, 90.5
- C-Br: [CH2]C(=N)C(F)F + bromine atom ([Br]), 61.0
- C-C: N=[C]CBr + F[CH]F, 92.2
- C-F: N=C([CH]F)CBr + fluorine atom ([F]), 109.2
- N-H: [N]=C(CBr)C(F)F + hydrogen atom ([H]), 95.8
- C-H: N=C([CH]Br)C(F)F + hydrogen atom ([H]), 89.9
- C-H: N=C(CBr)[C](F)F + hydrogen atom ([H]), 95.4

**N=C(CC(=O)O)c1ccco1**

- C-C: N=[C]c1ccco1 + [CH2]C(=O)O, 87.5
- C-C: [CH2]C(=N)c1ccco1 + O=[C]O, 85.1
- C-O: N=C(C[C]=O)c1ccco1 + hydroxyl radical ([OH]), 111.3
- C-C: N=[C]CC(=O)O + [c]1ccco1, 115.3
- N-H: [N]=C(CC(=O)O)c1ccco1 + hydrogen atom ([H]), 96.3
- C-H: N=C([CH]C(=O)O)c1ccco1 + hydrogen atom ([H]), 88.9
- O-H: N=C(CC([O])=O)c1ccco1 + hydrogen atom ([H]), 111.8
- C-H: N=C(CC(=O)O)c1[c]cco1 + hydrogen atom ([H]), 120.4
- C-H: N=C(CC(=O)O)c1c[c]co1 + hydrogen atom ([H]), 120.6
- C-H: N=C(CC(=O)O)c1cc[c]o1 + hydrogen atom ([H]), 120.3

**N=C(CC(F)F)C(F)(F)F**

- C-C: N=[C]C(F)(F)F + [CH2]C(F)F, 92.2
- C-C: [CH2]C(=N)C(F)(F)F + F[CH]F, 83.1
- C-F: N=C(C[CH]F)C(F)(F)F + fluorine atom ([F]), 119.5
- C-C: N=[C]CC(F)F + F[C](F)F, 91.4
- C-F: N=C(CC(F)F)[C](F)F + fluorine atom ([F]), 117.3
- N-H: [N]=C(CC(F)F)C(F)(F)F + hydrogen atom ([H]), 94.3
- C-H: N=C([CH]C(F)F)C(F)(F)F + hydrogen atom ([H]), 93.6
- C-H: N=C(C[C](F)F)C(F)(F)F + hydrogen atom ([H]), 101.6

**N=C(CC(N)=O)c1ccc(N)cc1**

- C-C: N=[C]c1ccc(N)cc1 + [CH2]C(N)=O, 86.1
- C-C: [CH2]C(=N)c1ccc(N)cc1 + N[C]=O, 80.6
- C-N: N=C(C[C]=O)c1ccc(N)cc1 + amino radical ([NH2]), 101.9
- C-C: N=[C]CC(N)=O + Nc1cc[c]cc1, 104.9
- C-N: N=C(CC(N)=O)c1cc[c]cc1 + amino radical ([NH2]), 105.6
- N-H: [N]=C(CC(N)=O)c1ccc(N)cc1 + hydrogen atom ([H]), 91.9
- C-H: N=C([CH]C(N)=O)c1ccc(N)cc1 + hydrogen atom ([H]), 88.5
- N-H: [NH]C(=O)CC(=N)c1ccc(N)cc1 + hydrogen atom ([H]), 114.3
- C-H: N=C(CC(N)=O)c1[c]cc(N)cc1 + hydrogen atom ([H]), 111.9
- C-H: N=C(CC(N)=O)c1c[c]c(N)cc1 + hydrogen atom ([H]), 113.4
- N-H: [NH]c1ccc(C(=N)CC(N)=O)cc1 + hydrogen atom ([H]), 91.6

**N=C(CC=O)C(F)F**

- C-C: N=[C]C(F)F + [CH2]C=O, 84.1
- C-C: [CH2]C(=N)C(F)F + formyl radical ([CH]=O), 74.1
- C-C: N=[C]CC=O + F[CH]F, 90.3
- C-F: N=C([CH]F)CC=O + fluorine atom ([F]), 108.5
- N-H: [N]=C(CC=O)C(F)F + hydrogen atom ([H]), 94.2
- C-H: N=C([CH]C=O)C(F)F + hydrogen atom ([H]), 87.2
- C-H: N=C(C[C]=O)C(F)F + hydrogen atom ([H]), 90.0
- C-H: N=C(CC=O)[C](F)F + hydrogen atom ([H]), 94.4

**N=C(CCCO)C(F)(F)F**

- C-C: N=[C]C(F)(F)F + [CH2]CCO, 94.6
- C-C: [CH2]C(=N)C(F)(F)F + [CH2]CO, 81.6
- C-C: [CH2]CC(=N)C(F)(F)F + [CH2]O, 87.6
- C-O: [CH2]CCC(=N)C(F)(F)F + hydroxyl radical ([OH]), 94.9
- C-C: N=[C]CCCO + F[C](F)F, 93.2
- C-F: N=C(CCCO)[C](F)F + fluorine atom ([F]), 116.8
- N-H: [N]=C(CCCO)C(F)(F)F + hydrogen atom ([H]), 94.0
- C-H: N=C([CH]CCO)C(F)(F)F + hydrogen atom ([H]), 88.5
- C-H: N=C(C[CH]CO)C(F)(F)F + hydrogen atom ([H]), 98.8
- C-H: N=C(CC[CH]O)C(F)(F)F + hydrogen atom ([H]), 92.3
- O-H: N=C(CCC[O])C(F)(F)F + hydrogen atom ([H]), 104.9

**N=C(CCN)C1CO1**

- C-C: N=[C]C1CO1 + [CH2]CN, 92.9
- C-C: [CH2]C(=N)C1CO1 + [CH2]N, 75.0
- C-N: [CH2]CC(=N)C1CO1 + amino radical ([NH2]), 87.5
- C-C: N=[C]CCN + [CH]1CO1, 95.3
- N-H: [N]=C(CCN)C1CO1 + hydrogen atom ([H]), 94.6
- C-H: N=C([CH]CN)C1CO1 + hydrogen atom ([H]), 91.6
- C-H: N=C(C[CH]N)C1CO1 + hydrogen atom ([H]), 93.7
- N-H: [NH]CCC(=N)C1CO1 + hydrogen atom ([H]), 101.0
- C-H: N=C(CCN)[C]1CO1 + hydrogen atom ([H]), 98.7
- C-H: N=C(CCN)C1[CH]O1 + hydrogen atom ([H]), 104.4